Calculated conformers (isolated molecules, atoms numbered as in the SMILES, hydrogens last, ±0.4 kJ/mol):

**COC(=O)C/C(=N/CC1CC1)OC**

conformer: shape | relative energy (kJ/mol)
- 1: C1-O2-C3-O4 -1°; O2-C3-C5-C6 -165°; C3-C5-C6-N7 100°; C6-N7-C8-C9 177°; N7-C8-C9-C10 -37° | 0.00
- 2: C1-O2-C3-O4 1°; O2-C3-C5-C6 -24°; C3-C5-C6-N7 111°; C6-N7-C8-C9 178°; N7-C8-C9-C10 -36° | 1.87
- 3: C1-O2-C3-O4 0°; O2-C3-C5-C6 -163°; C3-C5-C6-N7 101°; C6-N7-C8-C9 -174°; N7-C8-C9-C10 86° | 2.02
- 4: C1-O2-C3-O4 0°; O2-C3-C5-C6 -161°; C3-C5-C6-N7 99°; C6-N7-C8-C9 178°; N7-C8-C9-C10 154° | 2.20
- 5: C1-O2-C3-O4 0°; O2-C3-C5-C6 162°; C3-C5-C6-N7 -101°; C6-N7-C8-C9 -81°; N7-C8-C9-C10 -150° | 2.54

**COC(=O)C/C(=N/CNC(C)=O)OC**

- 1: C1-O2-C3-O4 0°; O2-C3-C5-C6 -167°; C3-C5-C6-N7 101°; C6-N7-C8-N9 178°; N7-C8-N9-C10 175° | 0.00
- 2: C1-O2-C3-O4 0°; O2-C3-C5-C6 -160°; C3-C5-C6-N7 101°; C6-N7-C8-N9 -172°; N7-C8-N9-C10 89° | 1.08
- 3: C1-O2-C3-O4 0°; O2-C3-C5-C6 -51°; C3-C5-C6-N7 110°; C6-N7-C8-N9 179°; N7-C8-N9-C10 -176° | 3.16
- 4: C1-O2-C3-O4 -1°; O2-C3-C5-C6 -165°; C3-C5-C6-N7 99°; C6-N7-C8-N9 175°; N7-C8-N9-C10 -70° | 5.79
- 5: C1-O2-C3-O4 0°; O2-C3-C5-C6 -166°; C3-C5-C6-N7 100°; C6-N7-C8-N9 -70°; N7-C8-N9-C10 -71° | 5.89

**COC(=O)C/C(=N/C[S@](C)=O)OC**

- 1: C1-O2-C3-O4 -8°; O2-C3-C5-C6 -75°; C3-C5-C6-N7 94°; C6-N7-C8-S9 82°; N7-C8-S9-C10 62° | 0.00
- 2: C1-O2-C3-O4 -1°; O2-C3-C5-C6 -39°; C3-C5-C6-N7 -102°; C6-N7-C8-S9 82°; N7-C8-S9-C10 65° | 7.44
- 3: C1-O2-C3-O4 1°; O2-C3-C5-C6 175°; C3-C5-C6-N7 -97°; C6-N7-C8-S9 -77°; N7-C8-S9-C10 -60° | 8.88
- 4: C1-O2-C3-O4 1°; O2-C3-C5-C6 173°; C3-C5-C6-N7 -99°; C6-N7-C8-S9 -79°; N7-C8-S9-C10 -62° | 8.89

**COC(=O)C/C(=N/Cc1ccc(C)cc1)OC**

- 1: C1-O2-C3-O4 0°; O2-C3-C5-C6 -160°; C3-C5-C6-N7 100°; C6-N7-C8-C9 -178°; N7-C8-C9-C10 154° | 0.00
- 2: C1-O2-C3-O4 0°; O2-C3-C5-C6 161°; C3-C5-C6-N7 -99°; C6-N7-C8-C9 -177°; N7-C8-C9-C10 156° | 0.18
- 3: C1-O2-C3-O4 1°; O2-C3-C5-C6 -29°; C3-C5-C6-N7 114°; C6-N7-C8-C9 -177°; N7-C8-C9-C10 -30° | 1.87
- 4: C1-O2-C3-O4 1°; O2-C3-C5-C6 163°; C3-C5-C6-N7 -99°; C6-N7-C8-C9 -77°; N7-C8-C9-C10 -53° | 2.40

**COC(=O)C/C(=N\Cc1ccc(C)cc1)OC**

- 1: C1-O2-C3-O4 -2°; O2-C3-C5-C6 -167°; C3-C5-C6-N7 92°; C6-N7-C8-C9 -72°; N7-C8-C9-C10 -50° | 0.00
- 2: C1-O2-C3-O4 0°; O2-C3-C5-C6 -171°; C3-C5-C6-N7 -86°; C6-N7-C8-C9 -83°; N7-C8-C9-C10 145° | 3.52
- 3: C1-O2-C3-O4 1°; O2-C3-C5-C6 -158°; C3-C5-C6-N7 -88°; C6-N7-C8-C9 -80°; N7-C8-C9-C10 -29° | 3.59
- 4: C1-O2-C3-O4 0°; O2-C3-C5-C6 180°; C3-C5-C6-N7 -81°; C6-N7-C8-C9 -82°; N7-C8-C9-C10 142° | 3.71
- 5: C1-O2-C3-O4 0°; O2-C3-C5-C6 -44°; C3-C5-C6-N7 -72°; C6-N7-C8-C9 -79°; N7-C8-C9-C10 -47° | 3.95